Calculated positions (nm), relaxed molecules. Atoms in the order of the SMILES, hydrogens last

Fc1ccc(-c2cc(S)no2)cc1

atom x y z
F1 -0.3028 0.0835 -0.3267
C2 -0.2137 0.0619 -0.2289
C3 -0.1901 0.1622 -0.1366
C4 -0.0977 0.1393 -0.0356
C5 -0.0303 0.0173 -0.0277
C6 0.0664 -0.0070 0.0787
C7 0.1450 -0.1135 0.1105
C8 0.2147 -0.0697 0.2261
S9 0.3322 -0.1626 0.3158
N10 0.1816 0.0520 0.2613
O11 0.0866 0.0924 0.1669
C12 -0.0564 -0.0818 -0.1225
C13 -0.1485 -0.0601 -0.2241
H14 -0.2432 0.2559 -0.1445
H15 -0.0777 0.2162 0.0375
H16 0.1532 -0.2082 0.0607
H17 0.3556 -0.0656 0.4049
H18 -0.0049 -0.1767 -0.1174
H19 -0.1701 -0.1355 -0.2982

Bonds of each atom but hydrogen, with their lengths:
F1: C2 0.1341
C2: F1 0.1341, C3 0.1383, C13 0.1384
C3: C2 0.1383, C4 0.1388, H14 0.1080
C4: C3 0.1388, C5 0.1396, H15 0.1080
C5: C4 0.1396, C6 0.1458, C12 0.1396
C6: C5 0.1458, C7 0.1361, O11 0.1344
C7: C6 0.1361, C8 0.1419, H16 0.1073
C8: C7 0.1419, S9 0.1746, N10 0.1309
S9: C8 0.1746, H17 0.1338
N10: C8 0.1309, O11 0.1399
O11: C6 0.1344, N10 0.1399
C12: C5 0.1396, C13 0.1388, H18 0.1081
C13: C2 0.1384, C12 0.1388, H19 0.1079

O=C[C@H](/C=C\C(=O)O)C(F)(F)F

atom x y z
O1 -0.0566 -0.2048 -0.1953
C2 -0.1055 -0.0965 -0.1755
C3 -0.0692 -0.0106 -0.0553
C4 0.0136 -0.0872 0.0431
C5 0.1304 -0.0487 0.0951
C6 0.1999 0.0778 0.0630
O7 0.1637 0.1634 -0.0141
O8 0.3145 0.0876 0.1327
C9 -0.1959 0.0423 0.0093
F10 -0.1694 0.1225 0.1120
F11 -0.2730 -0.0576 0.0549
F12 -0.2690 0.1116 -0.0787
H13 -0.1782 -0.0525 -0.2453
H14 -0.0153 0.0771 -0.0916
H15 -0.0263 -0.1833 0.0729
H16 0.1814 -0.1130 0.1653
H17 0.3547 0.1717 0.1074

Bonds of each atom but hydrogen, with their lengths:
O1: C2 0.1205
C2: O1 0.1205, C3 0.1521, H13 0.1100
C3: C2 0.1521, C4 0.1497, C9 0.1517, H14 0.1092
C4: C3 0.1497, C5 0.1335, H15 0.1082
C5: C4 0.1335, C6 0.1479, H16 0.1080
C6: C5 0.1479, O7 0.1208, O8 0.1345
O7: C6 0.1208
O8: C6 0.1345, H17 0.0966
C9: C3 0.1517, F10 0.1330, F11 0.1342, F12 0.1338
F10: C9 0.1330
F11: C9 0.1342
F12: C9 0.1338

N#C/C=N/C(=O)CB(O)O

atom x y z
N1 -0.0413 0.3967 -0.1991
C2 -0.0612 0.3137 -0.1208
C3 -0.0889 0.2141 -0.0206
N4 -0.0408 0.0970 -0.0323
C5 -0.0790 0.0053 0.0736
O6 -0.1911 0.0054 0.1175
C7 0.0310 -0.0876 0.1109
B8 0.0814 -0.1789 -0.0097
O9 0.1190 -0.3056 0.0209
O10 0.0913 -0.1342 -0.1372
H11 -0.1522 0.2437 0.0628
H12 0.1177 -0.0271 0.1397
H13 0.0003 -0.1473 0.1962
H14 0.1517 -0.3525 -0.0563
H15 0.0619 -0.0428 -0.1459

Bonds of each atom but hydrogen, with their lengths:
N1: C2 0.1158
C2: N1 0.1158, C3 0.1440
C3: C2 0.1440, N4 0.1271, H11 0.1088
N4: C3 0.1271, C5 0.1452
C5: N4 0.1452, O6 0.1204, C7 0.1487
O6: C5 0.1204
C7: C5 0.1487, B8 0.1594, H12 0.1096, H13 0.1085
B8: C7 0.1594, O9 0.1357, O10 0.1355
O9: B8 0.1357, H14 0.0961
O10: B8 0.1355, H15 0.0964

C=CC[C@H]1C(=O)OC[C@H]1F

atom x y z
C1 0.2506 0.1423 0.0533
C2 0.1466 0.0939 0.1210
C3 0.0040 0.1093 0.0784
C4 -0.0566 -0.0243 0.0380
C5 -0.2063 -0.0182 0.0120
O6 -0.2875 0.0497 0.0671
O7 -0.2386 -0.1059 -0.0864
C8 -0.1209 -0.1727 -0.1339
C9 -0.0040 -0.0869 -0.0897
F10 0.0169 0.0122 -0.1848
H11 0.2363 0.1981 -0.0383
H12 0.3519 0.1281 0.0880
H13 0.1642 0.0379 0.2123
H14 -0.0031 0.1785 -0.0053
H15 -0.0566 0.1495 0.1596
H16 -0.0430 -0.0974 0.1185
H17 -0.1272 -0.1802 -0.2419
H18 -0.1159 -0.2722 -0.0895
H19 0.0892 -0.1416 -0.0786

Bonds of each atom but hydrogen, with their lengths:
C1: C2 0.1332, H11 0.1082, H12 0.1080
C2: C1 0.1332, C3 0.1496, H13 0.1085
C3: C2 0.1496, C4 0.1522, H14 0.1088, H15 0.1090
C4: C3 0.1522, C5 0.1521, C9 0.1516, H16 0.1096
C5: C4 0.1521, O6 0.1193, O7 0.1357
O6: C5 0.1193
O7: C5 0.1357, C8 0.1434
C8: O7 0.1434, C9 0.1516, H17 0.1084, H18 0.1091
C9: C4 0.1516, C8 0.1516, F10 0.1389, H19 0.1086
F10: C9 0.1389

CC(C)C=C=CCCC#N

atom x y z
C1 -0.0915 0.1095 0.1719
C2 0.0026 0.1857 0.0800
C3 0.1470 0.1774 0.1294
C4 -0.0053 0.1392 -0.0634
C5 -0.0716 0.0349 -0.1064
C6 -0.1385 -0.0692 -0.1492
C7 -0.0819 -0.2080 -0.1635
C8 0.0655 -0.2194 -0.1252
C9 0.0877 -0.2058 0.0187
N10 0.1046 -0.1974 0.1328
H11 -0.1946 0.1166 0.1376
H12 -0.0859 0.1501 0.2729
H13 -0.0639 0.0042 0.1765
H14 -0.0268 0.2912 0.0795
H15 0.1789 0.0734 0.1347
H16 0.1556 0.2209 0.2289
H17 0.2148 0.2311 0.0630
H18 0.0499 0.1979 -0.1363
H19 -0.2420 -0.0563 -0.1790
H20 -0.1407 -0.2780 -0.1038
H21 -0.0923 -0.2397 -0.2674
H22 0.1236 -0.1423 -0.1758
H23 0.1048 -0.3163 -0.1557

Bonds of each atom but hydrogen, with their lengths:
C1: C2 0.1520, H11 0.1089, H12 0.1090, H13 0.1090
C2: C1 0.1520, C3 0.1528, C4 0.1510, H14 0.1095
C3: C2 0.1528, H15 0.1089, H16 0.1089, H17 0.1090
C4: C2 0.1510, C5 0.1309, H18 0.1087
C5: C4 0.1309, C6 0.1309
C6: C5 0.1309, C7 0.1506, H19 0.1085
C7: C6 0.1506, C8 0.1527, H20 0.1092, H21 0.1091
C8: C7 0.1527, C9 0.1462, H22 0.1090, H23 0.1089
C9: C8 0.1462, N10 0.1157
N10: C9 0.1157

OCCCSSCC1CCC1

atom x y z
O1 0.1553 -0.1367 0.0753
C2 0.1195 -0.2270 0.1787
C3 -0.0219 -0.2073 0.2311
C4 -0.1317 -0.2606 0.1404
S5 -0.1478 -0.1817 -0.0230
S6 -0.2151 0.0052 0.0221
C7 -0.0648 0.1077 0.0268
C8 0.0023 0.1219 -0.1074
C9 0.1193 0.2223 -0.1190
C10 0.0668 0.2592 -0.2596
C11 -0.0700 0.1993 -0.2197
H12 0.0907 -0.1471 0.0048
H13 0.1323 -0.3308 0.1454
H14 0.1910 -0.2095 0.2588
H15 -0.0302 -0.2599 0.3266
H16 -0.0391 -0.1015 0.2518
H17 -0.2290 -0.2533 0.1888
H18 -0.1142 -0.3659 0.1164
H19 -0.1020 0.2046 0.0611
H20 0.0041 0.0683 0.1014
H21 0.0338 0.0240 -0.1441
H22 0.1063 0.3050 -0.0492
H23 0.2204 0.1833 -0.1099
H24 0.1152 0.1994 -0.3367
H25 0.0697 0.3639 -0.2889
H26 -0.1359 0.2754 -0.1776
H27 -0.1250 0.1421 -0.2940

Bonds of each atom but hydrogen, with their lengths:
O1: C2 0.1419, H12 0.0962
C2: O1 0.1419, C3 0.1521, H13 0.1098, H14 0.1088
C3: C2 0.1521, C4 0.1521, H15 0.1093, H16 0.1092
C4: C3 0.1521, S5 0.1822, H17 0.1089, H18 0.1094
S5: C4 0.1822, S6 0.2037
S6: S5 0.2037, C7 0.1820
C7: S6 0.1820, C8 0.1507, H19 0.1093, H20 0.1089
C8: C7 0.1507, C9 0.1546, C11 0.1544, H21 0.1092
C9: C8 0.1546, C10 0.1546, H22 0.1090, H23 0.1087
C10: C9 0.1546, C11 0.1546, H24 0.1089, H25 0.1088
C11: C8 0.1544, C10 0.1546, H26 0.1091, H27 0.1087

C=CO[C@H](/C=C\S)c1ccc(C#N)cc1

atom x y z
C1 -0.1237 0.1183 -0.3293
C2 0.0044 0.0904 -0.3056
O3 0.0612 0.0486 -0.1892
C4 -0.0254 0.0324 -0.0780
C5 -0.0637 0.1661 -0.0212
C6 -0.1866 0.2017 0.0170
S7 -0.3255 0.0942 0.0082
C8 0.0474 -0.0494 0.0260
C9 -0.0267 -0.1099 0.1277
C10 0.0366 -0.1819 0.2277
C11 0.1758 -0.1937 0.2266
C12 0.2420 -0.2677 0.3301
N13 0.2951 -0.3275 0.4138
C14 0.2503 -0.1337 0.1252
C15 0.1860 -0.0618 0.0252
H16 -0.1508 0.1484 -0.4293
H17 -0.2015 0.1131 -0.2549
H18 0.0799 0.0978 -0.3824
H19 -0.1150 -0.0221 -0.1096
H20 0.0178 0.2361 -0.0079
H21 -0.2048 0.2993 0.0596
H22 -0.4183 0.1902 0.0141
H23 -0.1345 -0.1003 0.1289
H24 -0.0207 -0.2291 0.3061
H25 0.3578 -0.1436 0.1249
H26 0.2432 -0.0159 -0.0538

Bonds of each atom but hydrogen, with their lengths:
C1: C2 0.1332, H16 0.1079, H17 0.1078
C2: C1 0.1332, O3 0.1361, H18 0.1080
O3: C2 0.1361, C4 0.1419
C4: O3 0.1419, C5 0.1502, C8 0.1510, H19 0.1095
C5: C4 0.1502, C6 0.1335, H20 0.1083
C6: C5 0.1335, S7 0.1759, H21 0.1080
S7: C6 0.1759, H22 0.1337
C8: C4 0.1510, C9 0.1396, C15 0.1392
C9: C8 0.1396, C10 0.1385, H23 0.1082
C10: C9 0.1385, C11 0.1397, H24 0.1080
C11: C10 0.1397, C12 0.1434, C14 0.1394
C12: C11 0.1434, N13 0.1158
N13: C12 0.1158
C14: C11 0.1394, C15 0.1389, H25 0.1080
C15: C8 0.1392, C14 0.1389, H26 0.1078

CN(C)C=C=CS

atom x y z
C1 -0.1046 -0.0807 0.0700
N2 -0.0674 -0.0402 -0.0637
C3 -0.1798 0.0012 -0.1455
C4 0.0438 0.0432 -0.0713
C5 0.1235 0.0752 0.0289
C6 0.2116 0.0946 0.1233
S7 0.3471 -0.0125 0.1626
H8 -0.1840 -0.1549 0.0639
H9 -0.1394 0.0040 0.1304
H10 -0.0186 -0.1249 0.1200
H11 -0.2510 -0.0808 -0.1527
H12 -0.1450 0.0256 -0.2457
H13 -0.2315 0.0887 -0.1043
H14 0.0638 0.0823 -0.1705
H15 0.2084 0.1810 0.1884
H16 0.3229 -0.1019 0.0662

Bonds of each atom but hydrogen, with their lengths:
C1: N2 0.1446, H8 0.1088, H9 0.1097, H10 0.1089
N2: C1 0.1446, C3 0.1450, C4 0.1392
C3: N2 0.1450, H11 0.1088, H12 0.1088, H13 0.1097
C4: N2 0.1392, C5 0.1320, H14 0.1085
C5: C4 0.1320, C6 0.1306
C6: C5 0.1306, S7 0.1771, H15 0.1082
S7: C6 0.1771, H16 0.1337